## Calculated isomers (gas phase, 298.15 K)

### C9H9ClFN (±0.5 kcal/mol)

isomer: enthalpy above the lowest of these (kcal/mol)
C/N=C(\Cl)Cc1ccc(F)cc1: 0.0
Fc1ccc(/C=N/CCCl)cc1: 2.6
Fc1ccc(C/N=C/CCl)cc1: 8.4
Fc1ccc([C@@H]2N[C@@H]2CCl)cc1: 15.8
FC[C@@H]1N[C@H]1c1ccc(Cl)cc1: 17.7
FC[N@@]1C[C@@H]1c1ccc(Cl)cc1: 18.9

### C7H14O3 (±0.2 kcal/mol)

C=CC[C@@H](O)[C@H](O)CCO: 0.0
C=CC[C@@H](O)[C@@H](O)CCO: 1.4

### C12H14ClNO3 (±0.3 kcal/mol)

COC(=O)C/N=C(\Cc1ccc(Cl)cc1)OC: 0.0
COC(=O)C/N=C(/Cc1ccc(Cl)cc1)OC: 3.0

### C5H7F3OS (±0.5 kcal/mol)

O=CC[C@@H](CS)C(F)(F)F: 0.0
CS[C@@H]1C[C@H]1OC(F)(F)F: 20.3
COCCC(=S)C(F)(F)F: 27.7

### C6H11NO2 (±0.19 kcal/mol)

C[C@@H]1C[C@H](C(N)=O)CO1: 0.0
C[C@@H]1C[C@@H](C(N)=O)CO1: 0.7

### C8H12F2N4O3 (±0.7 kcal/mol)

O=C(Nc1n[nH]c(CC(F)F)n1)OCCCO: 0.0
N#C[C@@H]1C[C@@]([C@H](F)[C@@H](N)O)([N+](=O)[O-])NC[C@@H]1F: 78.6